## Calculated electron affinities of radicals (isolated molecules, 298.15 K, ±1.9 kJ/mol)

radical: anion, electron affinity (kJ/mol)
[NH]Cc1cc[nH]c1: [NH-]Cc1cc[nH]c1, 62.7
NCC1=C[N]C=C1: NCc1cc[n-]c1, 218.7
[NH]Cc1ccc(NO)o1: [NH-]Cc1ccc(NO)o1, 101.5
NCc1ccc([N]O)o1: NCc1ccc([N-]O)o1, 118.3
NCc1ccc(N[O])o1: NCc1ccc(N[O-])o1, 103.8
NCc1cnc([O])[nH]1: NCc1cnc([O-])[nH]1, 194.0
NCC1=CN=C(O)[N]1: NCc1cnc(O)[n-]1, 230.0
[NH]Cc1cnn[nH]1: [NH-]Cc1cnn[nH]1, 164.8
NCC1=CN=N[N]1: NCc1cnn[n-]1, 331.5
[NH]Cc1cnncn1: [NH-]Cc1cnncn1, 168.7
[NH]Cc1cnnnc1: [NH-]Cc1cnnnc1, 168.3
[NH]Cc1cnno1: [NH-]Cc1cnno1, 145.8
[NH]Cc1cnon1: [NH-]Cc1cnon1, 146.7
[NH]Cc1cnsc1: [NH-]Cc1cnsc1, 119.9
[NH]Cc1n[nH]c(O)n1: [NH-]Cc1n[nH]c(O)n1, 80.6
NCC1=N[N]C(O)=N1: NCc1n[n-]c(O)n1, 298.2
NCc1n[nH]c([O])n1: NCc1n[nH]c([O-])n1, 275.0